Bonds broken and formed, computed (gas phase, 298.15 K, bond dissociation enthalpies in kJ/mol, ±2 kJ/mol)

Nc1ccncc1N + chlorine (ClCl) → NCl + Nc1cnccc1Cl
Broken: N-C in Nc1ccncc1N 445.4, Cl-Cl in chlorine (ClCl) 242.0
Formed: N-Cl in NCl 256.4, C-Cl in Nc1cnccc1Cl 409.0
ΔH = 687.4 - 665.4 = 22.0 kJ/mol